Calculated bond lengths and angles (gas phase, atoms numbered as in the SMILES, hydrogens last):

C1CCC[C@@]23NCCC[C@@H]2SCNCC[C@H]3CC1:

bond: length (Å)
- C1-C2: 1.524
- C2-C3: 1.527
- C3-C4: 1.542
- C4-C5: 1.563
- C5-N6: 1.470
- N6-C7: 1.466
- C7-C8: 1.520
- C8-C9: 1.533
- C9-C10: 1.546
- C10-S11: 1.827
- S11-C12: 1.812
- C12-N13: 1.446
- N13-C14: 1.464
- C14-C15: 1.536
- C15-C16: 1.542
- C16-C17: 1.544
- C17-C18: 1.546
- C18-C1: 1.530
- C10-C5: 1.542
- C16-C5: 1.553

angle: value (degrees)
- C2-C1-C18: 115.9
- C1-C2-C3: 115.1
- C2-C3-C4: 115.0
- C3-C4-C5: 118.9
- C4-C5-N6: 115.4
- C4-C5-C10: 106.5
- C4-C5-C16: 110.4
- N6-C5-C10: 106.6
- N6-C5-C16: 106.3
- C10-C5-C16: 111.6
- C5-N6-C7: 117.7
- N6-C7-C8: 113.3
- C7-C8-C9: 109.1
- C8-C9-C10: 112.4

C1CCC[C@@]23NCCC[C@H]2SCNCC[C@@H]3CC1:

bond: length (Å)
- C1-C2: 1.524
- C2-C3: 1.528
- C3-C4: 1.542
- C4-C5: 1.547
- C5-N6: 1.469
- N6-C7: 1.461
- C7-C8: 1.525
- C8-C9: 1.527
- C9-C10: 1.529
- C10-S11: 1.820
- S11-C12: 1.844
- C12-N13: 1.438
- N13-C14: 1.458
- C14-C15: 1.535
- C15-C16: 1.537
- C16-C17: 1.539
- C17-C18: 1.544
- C18-C1: 1.528
- C10-C5: 1.558
- C16-C5: 1.544

angle: value (degrees)
- C2-C1-C18: 115.8
- C1-C2-C3: 115.0
- C2-C3-C4: 114.7
- C3-C4-C5: 117.3
- C4-C5-N6: 110.1
- C4-C5-C10: 109.8
- C4-C5-C16: 109.5
- N6-C5-C10: 108.5
- N6-C5-C16: 109.5
- C10-C5-C16: 109.4
- C5-N6-C7: 113.6
- N6-C7-C8: 113.8
- C7-C8-C9: 111.2
- C8-C9-C10: 109.5